**Conformers, calculated (isolated molecules, atoms numbered as in the SMILES, hydrogens last, ±0.4 kJ/mol)**

**CC(=O)N[C@H](N)C(=O)NCBr**

conformer: shape | relative energy (kJ/mol)
- 1: C1-C2-N4-C5 174°; C2-N4-C5-N6 -156°; N4-C5-N6-H17 -120°; N4-C5-C7-O8 113°; C5-C7-N9-C10 169°; hydrogen bond N6-H···O8 2.12 Å; hydrogen bond N9-H···O3 1.88 Å | 0.00
- 2: C1-C2-N4-C5 -172°; C2-N4-C5-N6 -69°; N4-C5-N6-H17 67°; N4-C5-C7-O8 -23°; C5-C7-N9-C10 170° | 0.54
- 3: C1-C2-N4-C5 163°; C2-N4-C5-N6 66°; N4-C5-N6-H17 70°; N4-C5-C7-O8 -32°; C5-C7-N9-C10 -177°; hydrogen bond N6-H···O3 2.18 Å | 12.12
- 4: C1-C2-N4-C5 -169°; C2-N4-C5-N6 -72°; N4-C5-N6-H17 32°; N4-C5-C7-O8 -50°; C5-C7-N9-C10 -174°; hydrogen bond N9-H···N6 2.11 Å | 19.44

**CC(=O)N[C@H](N)C(=O)NCC#N**

- 1: C1-C2-N4-C5 -171°; C2-N4-C5-N6 -71°; N4-C5-N6-H18 -48°; N4-C5-C7-O8 -21°; C5-C7-N9-C10 -178° | 0.00
- 2: C1-C2-N4-C5 172°; C2-N4-C5-N6 -157°; N4-C5-N6-H18 119°; N4-C5-C7-O8 114°; C5-C7-N9-C10 171°; hydrogen bond N6-H···O8 2.11 Å; hydrogen bond N9-H···O3 1.87 Å | 0.44
- 3: C1-C2-N4-C5 -170°; C2-N4-C5-N6 -69°; N4-C5-N6-H18 67°; N4-C5-C7-O8 -23°; C5-C7-N9-C10 175° | 1.82

**CC(=O)N[C@H](N)C(=O)NCC(F)F**

- 1: C1-C2-N4-C5 -173°; C2-N4-C5-N6 -69°; N4-C5-N6-H19 67°; N4-C5-C7-O8 -21°; C5-C7-N9-C10 180° | 0.00
- 2: C1-C2-N4-C5 -169°; C2-N4-C5-N6 -71°; N4-C5-N6-H19 67°; N4-C5-C7-O8 -21°; C5-C7-N9-C10 180° | 0.23
- 3: C1-C2-N4-C5 -171°; C2-N4-C5-N6 -70°; N4-C5-N6-H19 67°; N4-C5-C7-O8 -22°; C5-C7-N9-C10 174° | 5.25
- 4: C1-C2-N4-C5 172°; C2-N4-C5-N6 -155°; N4-C5-N6-H19 -123°; N4-C5-C7-O8 117°; C5-C7-N9-C10 173°; hydrogen bond N6-H···O8 2.09 Å; hydrogen bond N9-H···O3 1.90 Å | 7.54
- 5: C1-C2-N4-C5 165°; C2-N4-C5-N6 67°; N4-C5-N6-H19 69°; N4-C5-C7-O8 -34°; C5-C7-N9-C10 178°; hydrogen bond N6-H···O3 2.21 Å | 11.05

**CC(=O)N[C@H](N)C(=O)NCC1CC1**

- 1: C1-C2-N4-C5 -172°; C2-N4-C5-N6 -69°; N4-C5-N6-H19 66°; N4-C5-C7-O8 -22°; C5-C7-N9-C10 -179° | 0.00
- 2: C1-C2-N4-C5 -170°; C2-N4-C5-N6 -69°; N4-C5-N6-H19 -51°; N4-C5-C7-O8 -23°; C5-C7-N9-C10 174° | 0.53
- 3: C1-C2-N4-C5 -172°; C2-N4-C5-N6 -70°; N4-C5-N6-H19 -50°; N4-C5-C7-O8 -20°; C5-C7-N9-C10 -178° | 0.56
- 4: C1-C2-N4-C5 -172°; C2-N4-C5-N6 -69°; N4-C5-N6-H19 65°; N4-C5-C7-O8 -22°; C5-C7-N9-C10 178° | 2.36